## Computed heats of reaction (gas phase, 298.15 K, ±0.8 kcal/mol)

reaction	heat of reaction (kcal/mol)	ΔG (kcal/mol)	log10 K
COC(=O)C[Si](C)(C)c1nnsc1Br + C ⇌ CC[Si](C)(C)c1nnsc1Br + COC=O	13.0	10.1	-7.4
COC(=O)C[Si](C)(C)c1nnsc1Br + Cl ⇌ COC(=O)C[Si](C)(C)c1nnsc1Cl + Br	2.1	1.9	-1.4
COC(=O)C[Si](C)(C)c1nnsc1Br + ClCl ⇌ COC(=O)C[Si](C)(CCl)c1nnsc1Br + Cl	-24.8	-24.0	17.6
COC(=O)C[Si](C)(C)c1nnsc1Br + O ⇌ CO + C[Si](C)(CC(=O)O)c1nnsc1Br	5.5	4.5	-3.3